# Calculated dissociation curves (isolated molecules, molecules kept rigid in the shapes that they have in contact, zero with the same shapes far apart, machine-learned potential, ±0.4 kJ/mol)

## CC(CN)CN and c1ccsc1 (thiophene), N···S

distance (Å): energy (kJ/mol)
3.03: -8.2
3.23: -14.3
3.43: -15.7
3.63: -14.9
3.83: -13.2
4.13: -10.3
4.43: -7.8
4.93: -4.8
5.43: -2.9
6.43: -1.2
7.43: -0.6
9.43: -0.2

## C[C@@H](O)[SiH3] and C#C (acetylene), O···H

1.75: -4.7
1.95: -13.3
2.15: -15.2
2.35: -14.2
2.55: -12.3
2.85: -9.3
3.15: -6.8
3.65: -4.2
4.15: -2.6
5.15: -1.2
6.15: -0.6
8.15: -0.2

## [SiH3]C[SiH2]S and Fc1ccccc1 (fluorobenzene), Si···C

3.42: -10.6
3.62: -19.1
3.82: -21.1
4.02: -20.0
4.22: -17.7
4.52: -13.8
4.82: -10.5
5.32: -6.5
5.82: -4.2
6.82: -1.9
7.82: -0.9
9.82: -0.3

## C=C(C)CS and NC=O (formamide), S···O

3.05: -13.7
3.25: -23.5
3.45: -25.8
3.65: -24.5
3.85: -21.8
4.15: -17.0
4.45: -12.7
4.95: -7.6
5.45: -4.5
6.45: -1.6
7.45: -0.7
9.45: -0.2

## OCCBr and CBr (bromomethane), C···Br

3.43: -8.1
3.63: -16.3
3.83: -18.1
4.03: -17.1
4.23: -15.0
4.53: -11.6
4.83: -8.8
5.33: -5.5
5.83: -3.5
6.83: -1.6
7.83: -0.9
9.83: -0.3

## CC(N)=O (acetamide) and [H][H] (hydrogen), O···H

2.16: -1.7
2.36: -4.1
2.56: -4.7
2.76: -4.4
2.96: -3.8
3.26: -2.9
3.56: -2.1
4.06: -1.2
4.56: -0.7
5.56: -0.2
6.56: -0.1
8.56: 0.0